## Calculated deprotonation enthalpies (gas phase, 298.15 K, ±1.8 kJ/mol)

### COCCC=O

ion formed: atom, deprotonation enthalpy (kJ/mol)
- COC[CH-]C=O: C, 1496.4

### CP(C)C(=O)CC=O

- CP(C)C(=O)[CH-]C=O: C, 1388.6

### CP(C)CC(=O)Cl

- CP(C)[CH-]C(=O)Cl: C, 1422.3

### CP(C)CC(N)=O

- CP(C)CC([NH-])=O: N, 1490.1
- CP(C)[CH-]C(N)=O: C, 1513.0

### CP(C)CC=O

- CP(C)[CH-]C=O: C, 1474.0

### CS(=O)(=O)C(=O)CC=O

- CS(=O)(=O)C(=O)[CH-]C=O: C, 1324.1
- [CH2-]S(=O)(=O)C(=O)CC=O: C, 1457.5